# Geometry (calculated, gas phase, Å, at the energy minimum)

19
C7H7N3O2
H -0.80 -1.89 0.83
H -2.80 1.20 -2.29
N -1.14 0.80 -1.14
C -2.36 0.51 -1.59
C 0.79 0.31 0.20
O 1.17 1.93 -1.38
H 3.15 -0.68 2.54
H -4.01 -0.86 -1.54
C -3.02 -0.63 -1.17
C -0.57 -0.04 -0.26
C 2.87 -0.10 1.67
H 3.47 -0.37 0.80
O 0.73 -1.04 2.14
H 3.04 0.96 1.85
H 0.21 1.73 -1.53
C -1.25 -1.20 0.14
N -2.47 -1.49 -0.32
C 1.41 -0.35 1.40
N 1.59 1.19 -0.34

Structure: CC(=O)/C(=N/O)c1cnccn1

19
C7H7N3O2
H 2.77 0.01 -1.52
C -0.84 0.09 2.52
N -2.64 1.12 1.33
O 0.59 0.10 -3.08
H 2.61 -0.13 0.23
N -0.16 -0.19 1.41
H -2.40 1.13 -0.72
H 0.28 0.64 -3.81
C 0.05 -0.12 -0.95
C -1.96 0.84 0.22
H 3.23 -1.51 -0.71
N -0.24 0.51 -2.03
C 1.14 -1.17 -0.86
O 0.82 -2.34 -0.91
C -2.07 0.74 2.48
H -0.40 -0.21 3.46
C -0.72 0.19 0.26
C 2.54 -0.68 -0.71
H -2.61 0.96 3.39

Structure: CC(=O)/C(=N\O)c1cnccn1